**Geometry and vibrations, calculated (isolated molecules, Å, at the energy minimum)**

**OB(O)C[C@H](O)[C@@H](O)c1ccncc1, C8H12BNO4**

26
OB(O)C[C@H](O)[C@@H](O)c1ccncc1 C8H12BNO4
H -1.8784 1.4594 2.1397
B 2.0264 -2.3457 0.2145
H 1.2045 0.2923 1.1005
H -2.2097 -0.3977 -1.3762
C -1.0069 1.0278 -0.2967
H -2.2568 0.9742 -3.4382
H -0.1419 -2.2039 -0.0223
C 0.4303 -0.4847 1.1074
H 2.0381 -2.2017 2.1275
O 2.5832 -2.5869 1.4298
H 0.7322 -1.0052 -0.9519
N -1.1215 2.5093 -2.6798
C -0.4628 2.9565 -1.6070
O 2.6208 -2.8613 -0.8988
O 0.4546 -1.1622 2.3629
C 0.6996 -1.5031 0.0176
H 0.1429 -0.5344 3.0225
C -0.9158 0.2192 0.9682
H -1.6972 -0.5474 0.9756
H 0.0196 3.9193 -1.7149
C -0.3763 2.2636 -0.4061
H 3.3916 -3.3849 -0.6684
C -1.6976 0.5546 -1.4065
O -1.0178 1.0360 2.1327
H 0.1625 2.6829 0.4316
C -1.7237 1.3239 -2.5637

Harmonic vibrations (cm^-1): 37, 50, 54, 90, 98, 156, 213, 226, 283, 312, 343, 347, 363, 384, 423, 458, 495, 504, 569, 592, 632, 656, 676, 759, 761, 800, 830, 846, 874, 892, 981, 988, 1006, 1008, 1038, 1040, 1077, 1089, 1106, 1118, 1130, 1160, 1224, 1230, 1243, 1260, 1273, 1312, 1334, 1356, 1387, 1398, 1410, 1424, 1446, 1457, 1462, 1530, 1613, 1648, 2997, 3020, 3029, 3098, 3174, 3176, 3192, 3205, 3737, 3800, 3846, 3851
Zero-point energy: 5.678 eV
Entropy at 298.15 K (vibrations below 60 cm^-1 counted as 60): 485.3 J/(mol K)
Rotational constants (GHz): 1.070, 0.396, 0.323

**COC(=O)Sc1cc(/C=N/O)cc2cccc(NN)c12, C13H13N3O3S**

33
COC(=O)Sc1cc(/C=N/O)cc2cccc(NN)c12 C13H13N3O3S
H 0.3900 -1.8563 3.4301
C -2.3562 3.1506 -1.5163
H -1.8726 -1.1285 4.0083
C -0.1166 0.2583 0.7932
C -0.3388 1.6950 -1.1861
H -3.0950 1.9675 0.7506
H 2.4473 -1.2667 3.3162
C 0.5616 -0.6602 1.6743
H 3.5132 -3.5667 -2.8838
H 0.0580 2.0512 -2.1251
C -2.1184 1.6501 0.4060
H -3.0354 0.5482 2.5998
S 1.9228 0.3401 -1.2121
C -1.3996 -0.7241 3.1247
O 0.5099 -1.9054 -1.5082
H -3.3339 3.4598 -1.1542
H 1.7829 -3.3602 -3.2802
N -1.8816 3.6431 -2.5951
N 1.8554 -1.1029 1.4115
H -2.3212 4.8498 -3.9400
C 0.3759 0.7773 -0.4557
C -1.5975 2.1661 -0.7507
H 2.3040 -2.6835 2.5106
C -0.1021 -1.1402 2.7914
H 2.4293 -0.4750 0.8773
C 1.5661 -1.3558 -1.6254
H 2.2577 -3.8807 -1.6516
O 2.6869 -1.9018 -2.1075
C 2.5410 -3.2734 -2.5068
C -1.4179 0.6961 1.1833
C -2.0449 0.1955 2.3488
O -2.7808 4.5566 -3.1502
N 2.6106 -1.7237 2.4232

Harmonic vibrations (cm^-1): 25, 38, 52, 69, 86, 98, 127, 140, 153, 159, 165, 220, 227, 247, 264, 279, 301, 339, 356, 369, 382, 411, 414, 466, 479, 505, 515, 533, 579, 589, 595, 621, 657, 679, 705, 764, 788, 808, 819, 831, 872, 906, 925, 929, 950, 964, 979, 988, 1003, 1016, 1042, 1131, 1177, 1183, 1194, 1197, 1211, 1225, 1230, 1258, 1287, 1320, 1324, 1355, 1383, 1398, 1432, 1449, 1473, 1496, 1496, 1508, 1510, 1557, 1620, 1643, 1661, 1681, 1691, 1790, 3068, 3123, 3153, 3170, 3184, 3186, 3200, 3210, 3219, 3436, 3550, 3606, 3841
Zero-point energy: 6.835 eV
Entropy at 298.15 K (vibrations below 60 cm^-1 counted as 60): 590.4 J/(mol K)
Rotational constants (GHz): 0.402, 0.229, 0.161

**COC(=O)Sc1cc(/C=N\O)cc2cccc(NN)c12, C13H13N3O3S**

33
COC(=O)Sc1cc(/C=N\O)cc2cccc(NN)c12 C13H13N3O3S
C 0.1176 2.4132 0.4008
H 3.9962 0.1626 1.1718
H 2.8556 -2.0013 1.2870
N 0.3104 -2.4938 1.0099
S -2.3755 -1.4030 0.2198
C 2.2697 -1.1159 1.0964
N 0.9946 -3.5526 1.6363
O -0.8419 -1.6328 -1.8751
C -1.7913 -2.2847 -1.2094
C -0.3076 -2.3672 -2.9883
C -1.2787 -0.0067 0.3290
C -2.0655 3.6222 -0.0675
C 0.9012 -1.2343 0.9277
O -2.2577 -3.3498 -1.5057
C 0.1237 -0.0557 0.6309
H -1.0944 -2.5919 -3.7027
C 2.2110 1.2663 0.8134
C -1.2388 2.4364 0.1699
H 0.6862 3.3271 0.4191
H -2.9687 1.1801 -0.1222
H -0.4674 6.1192 0.2486
H 2.6906 2.2343 0.7836
C 2.9254 0.1244 1.0310
H 0.4401 -1.7165 -3.4253
N -1.8063 4.8770 -0.0441
H 0.1401 -3.2932 -2.6372
C 0.8095 1.1965 0.6141
C -1.9131 1.1940 0.1150
H -3.1057 3.4338 -0.3054
H 1.6654 -3.9374 0.9852
O -0.4748 5.1597 0.2666
H -0.6573 -2.4971 1.2817
H 1.5072 -3.2128 2.4452

Harmonic vibrations (cm^-1): 24, 34, 44, 62, 70, 113, 124, 139, 150, 174, 186, 219, 232, 240, 252, 292, 313, 329, 376, 386, 427, 438, 443, 485, 489, 508, 518, 535, 582, 612, 622, 633, 666, 685, 743, 766, 794, 812, 831, 836, 877, 890, 911, 926, 934, 940, 953, 980, 1010, 1020, 1042, 1130, 1172, 1182, 1192, 1202, 1214, 1226, 1228, 1243, 1320, 1323, 1352, 1362, 1384, 1394, 1406, 1432, 1472, 1489, 1496, 1505, 1509, 1554, 1618, 1640, 1656, 1690, 1691, 1773, 3067, 3153, 3167, 3182, 3186, 3186, 3202, 3217, 3253, 3441, 3556, 3597, 3838
Zero-point energy: 6.854 eV
Entropy at 298.15 K (vibrations below 60 cm^-1 counted as 60): 586.6 J/(mol K)
Rotational constants (GHz): 0.455, 0.230, 0.178

**C[C@H](C(F)F)[C@@]1(O[C@H]2CC[C@H]3CC[C@H]3C2)CN[C@@H](B(O)O)S1, C14H24BF2NO3S**

46
C[C@H](C(F)F)[C@@]1(O[C@H]2CC[C@H]3CC[C@H]3C2)CN[C@@H](B(O)O)S1 C14H24BF2NO3S
H -1.0524 -0.3834 -0.7450
S 0.2734 1.9013 -1.2283
C -2.6356 -0.2957 1.5269
H 3.1608 1.5853 -1.0521
H -0.2130 -2.7438 -0.5180
O 3.0930 4.4388 -0.3024
H -0.5934 -0.3933 2.2477
H -4.1000 -0.2405 3.1613
H -2.3236 -3.6694 0.5187
O 1.0126 5.0372 -1.2542
C -0.7202 -2.2358 0.3007
B 1.7772 4.1881 -0.5234
H -0.2486 0.1232 -3.2520
F 3.1617 -1.7039 -3.2815
H -2.6156 -2.4211 -0.6750
H 1.5118 5.7906 -1.5752
C 1.3285 0.4432 -0.9155
H -4.0628 -1.8671 1.1061
O 0.8494 -0.4372 0.0829
C -2.2019 -2.6021 0.3219
H 3.4363 3.7607 0.2931
C -2.8112 -1.9824 2.8527
H -3.2074 0.4153 0.9301
H 3.1917 0.3150 0.1970
H -3.4932 -2.6603 3.3612
H -0.2255 -2.5496 1.2237
C 1.1201 2.8889 0.1068
C 2.5782 1.0758 -0.2821
C -0.5513 -0.7341 0.1605
C -1.1383 -0.0294 1.3711
H -0.1671 -1.4663 -2.4747
C 0.3992 -0.7228 -3.0298
C 2.5999 -1.4122 -2.0725
H -1.7872 -2.2582 3.1041
H 3.4120 -1.2094 -1.3769
C -2.9970 -1.7920 1.3298
H 0.3717 3.1533 0.8544
C 1.6261 -0.2598 -2.2511
N 2.1367 2.0351 0.7179
H 1.7147 1.5018 1.4691
H -0.9590 1.0450 1.2983
C -3.0446 -0.4612 3.0096
H 0.7078 -1.1722 -3.9718
F 1.9778 -2.5446 -1.6576
H -2.4546 0.0757 3.7509
H 2.1631 0.4732 -2.8579

Harmonic vibrations (cm^-1): 28, 36, 46, 48, 55, 66, 90, 109, 136, 142, 160, 183, 195, 236, 240, 260, 266, 280, 288, 299, 335, 338, 360, 389, 406, 435, 456, 467, 481, 516, 528, 544, 582, 604, 616, 637, 662, 692, 724, 739, 760, 769, 791, 804, 853, 876, 894, 895, 912, 924, 939, 944, 964, 971, 989, 1002, 1015, 1026, 1027, 1049, 1066, 1071, 1079, 1082, 1098, 1119, 1124, 1132, 1154, 1160, 1164, 1171, 1175, 1186, 1201, 1214, 1239, 1246, 1251, 1263, 1269, 1290, 1311, 1313, 1327, 1330, 1339, 1352, 1359, 1368, 1380, 1388, 1394, 1398, 1400, 1409, 1412, 1438, 1464, 1483, 1486, 1487, 1490, 1497, 1504, 1508, 1516, 1518, 3014, 3020, 3034, 3048, 3049, 3051, 3057, 3057, 3058, 3062, 3066, 3068, 3070, 3081, 3107, 3108, 3112, 3123, 3126, 3132, 3148, 3513, 3750, 3864
Zero-point energy: 10.565 eV
Entropy at 298.15 K (vibrations below 60 cm^-1 counted as 60): 641.7 J/(mol K)
Rotational constants (GHz): 0.307, 0.194, 0.135

**C[C@H](C(F)F)[C@@]1(O[C@H]2CC[C@@H]3CC[C@@H]3C2)CN[C@@H](B(O)O)S1, C14H24BF2NO3S**

46
C[C@H](C(F)F)[C@@]1(O[C@H]2CC[C@@H]3CC[C@@H]3C2)CN[C@@H](B(O)O)S1 C14H24BF2NO3S
O 0.5650 -0.2324 -0.1227
C -2.8156 -3.6081 1.5714
H 0.1571 0.5337 -2.5800
H -0.1166 -2.1781 1.9642
C -1.6006 -3.1485 -0.7555
H 2.3073 -0.0967 -3.5645
H -3.6691 -3.1458 1.0758
H 0.3893 2.9987 -2.6516
C 0.8458 1.0598 -0.6327
C -2.1989 -2.6873 2.6514
H 3.1867 0.5109 -2.1656
H 2.1313 -0.8971 -1.9967
C 1.0666 0.9694 -2.1553
H 2.6069 3.7290 1.9605
H -3.0950 -4.6143 1.8753
H -2.5806 -0.9648 0.6374
H -1.4993 -4.0584 -1.3473
O 2.1332 4.5442 1.7533
N 1.5822 1.8263 1.5315
C 2.0563 1.5220 0.1880
H -0.8340 -4.2735 0.9207
H -1.3524 -0.0582 1.4952
H 0.4597 -2.5569 -0.7356
H -1.2619 -0.1337 -1.0827
C -0.4899 -2.1575 -1.0997
H 0.3118 6.0703 1.2155
H -1.7471 -3.2587 3.4603
C -0.7174 -0.8045 -0.4150
C -1.5231 -3.4478 0.7371
C -1.1496 -2.2215 1.6178
C 0.4196 2.7001 1.4098
C 2.2494 0.0636 -2.4908
O -0.0607 5.1886 1.1525
H 1.2960 0.9483 1.9478
F 1.2584 2.0992 -4.2003
C 1.2026 2.3080 -2.8543
F 2.3682 2.9277 -2.5131
H -2.5739 -2.7185 -1.0067
H -2.8410 -1.9181 3.0789
H 2.4943 2.4106 -0.2627
H 2.8032 0.7319 0.2320
B 0.8548 4.2263 1.4286
H -0.2805 2.4899 2.2188
S -0.4372 2.2879 -0.1966
H -0.3866 -2.0202 -2.1771
C -1.5146 -0.9458 0.8827

Harmonic vibrations (cm^-1): 17, 32, 36, 47, 51, 59, 92, 103, 124, 141, 161, 172, 203, 218, 223, 241, 255, 275, 307, 310, 323, 355, 363, 388, 415, 430, 462, 469, 485, 519, 535, 563, 585, 604, 628, 647, 658, 674, 712, 724, 760, 764, 801, 810, 828, 867, 879, 890, 906, 926, 947, 956, 964, 983, 991, 1004, 1015, 1027, 1030, 1034, 1049, 1068, 1075, 1084, 1092, 1104, 1125, 1128, 1140, 1154, 1160, 1166, 1181, 1187, 1210, 1219, 1228, 1236, 1254, 1263, 1272, 1284, 1293, 1319, 1330, 1336, 1342, 1345, 1351, 1358, 1366, 1381, 1396, 1400, 1402, 1407, 1411, 1433, 1464, 1479, 1486, 1493, 1496, 1498, 1503, 1511, 1511, 1517, 3024, 3032, 3035, 3038, 3047, 3052, 3056, 3061, 3062, 3067, 3073, 3081, 3084, 3085, 3090, 3109, 3126, 3138, 3138, 3143, 3151, 3518, 3752, 3862
Zero-point energy: 10.558 eV
Entropy at 298.15 K (vibrations below 60 cm^-1 counted as 60): 644.9 J/(mol K)
Rotational constants (GHz): 0.368, 0.169, 0.131

**C[C@H](C(F)F)[C@@]1(O[C@@H]2CC[C@H]3CC[C@H]3C2)CN[C@@H](B(O)O)S1, C14H24BF2NO3S**

46
C[C@H](C(F)F)[C@@]1(O[C@@H]2CC[C@H]3CC[C@H]3C2)CN[C@@H](B(O)O)S1 C14H24BF2NO3S
H 0.5162 -4.0032 1.8276
C -3.1216 -0.3933 -0.0369
N -1.1309 2.3558 -2.6880
C 2.7944 -1.6030 0.8154
C 0.8215 -2.9621 1.7081
O 0.1090 4.8260 -3.4168
C 1.8953 -1.2078 -0.3500
H -3.6867 -0.6417 0.8581
C 2.5298 -2.8988 3.0010
C 1.0788 -2.3742 3.1153
H 0.5089 -0.2130 0.9211
O -0.3364 -0.5456 -0.9393
S 0.2436 2.0636 -0.4603
H -1.0752 -2.0886 1.1753
B 0.7123 4.0654 -2.4647
H 1.9632 5.4619 -1.9949
H -1.0320 0.2892 -2.8980
C 2.3529 -2.9132 1.4645
H 1.8817 -1.9880 -1.1166
C -0.1026 -2.2783 0.7143
H -0.2782 -2.9420 -0.1370
H 3.3316 -2.2808 3.4020
C -0.9626 0.7157 -0.8153
H 0.4642 -2.7435 3.9334
H -2.5821 0.9030 -2.3026
H -0.5762 4.3265 -3.8705
C -2.0456 0.6430 0.2862
H -3.8238 -0.0145 -0.7772
H -2.6622 -1.2978 -0.4259
O 1.7414 4.5641 -1.7383
H -1.5386 0.3499 1.2107
C 0.4785 -0.9907 0.1512
H 2.7731 -3.7619 0.9240
F -3.6250 1.8208 1.5681
C -2.6773 1.9819 0.6052
H 3.8334 -1.6833 0.4933
H 2.6143 -3.9058 3.4069
H 1.0463 -1.2847 3.1151
H 2.7653 -0.7978 1.5561
H -1.7440 3.0191 -2.2239
H 2.2459 -0.2872 -0.8165
F -3.3249 2.4885 -0.4908
H -1.9727 2.7353 0.9429
C 0.2238 2.5801 -2.2235
C -1.5050 1.0226 -2.2463
H 0.8786 1.8881 -2.7624

Harmonic vibrations (cm^-1): 23, 36, 41, 44, 55, 71, 101, 114, 138, 159, 174, 178, 198, 209, 233, 256, 260, 268, 286, 318, 331, 346, 364, 386, 399, 419, 436, 464, 507, 508, 532, 560, 568, 612, 621, 626, 664, 667, 691, 724, 738, 769, 789, 823, 855, 879, 890, 893, 909, 939, 940, 957, 962, 977, 983, 986, 1001, 1023, 1035, 1044, 1059, 1070, 1072, 1094, 1104, 1108, 1134, 1143, 1144, 1153, 1165, 1178, 1186, 1187, 1210, 1229, 1236, 1248, 1253, 1262, 1268, 1292, 1312, 1327, 1328, 1335, 1347, 1348, 1354, 1354, 1372, 1394, 1397, 1400, 1408, 1412, 1420, 1432, 1456, 1482, 1486, 1492, 1495, 1501, 1504, 1511, 1514, 1518, 3016, 3020, 3022, 3025, 3033, 3038, 3049, 3057, 3061, 3061, 3066, 3070, 3078, 3082, 3094, 3111, 3125, 3136, 3144, 3152, 3158, 3484, 3816, 3854
Zero-point energy: 10.565 eV
Entropy at 298.15 K (vibrations below 60 cm^-1 counted as 60): 640.4 J/(mol K)
Rotational constants (GHz): 0.364, 0.164, 0.131